## Computed bonds broken and formed (gas phase, 298.15 K, bond dissociation enthalpies in kcal/mol, ±0.5 kcal/mol)

C#CCCCCCNC(C)=O + C (methane) → C#CCC (ethylacetylene) + CCCCNC(C)=O
Broken: C-C in C#CCCCCCNC(C)=O 78.7, C-H in C (methane) 104.7
Formed: C-C in C#CCC (ethylacetylene) 78.9, C-H in CCCCNC(C)=O 101.4
ΔH = 183.4 - 180.3 = 3.1 kcal/mol

C#CCCCCCSC + Br (hydrogen bromide) → CSCCBr + C#CCCC
Broken: C-C in C#CCCCCCSC 88.3, Br-H in Br (hydrogen bromide) 87.2
Formed: C-Br in CSCCBr 70.4, C-H in C#CCCC 101.6
ΔH = 175.5 - 172.0 = 3.5 kcal/mol